**Enthalpies of isomers of C4H8BF3O5, computed (isolated molecules, 298.15 K, machine-learned potential, ±2 kJ/mol)**

isomer: relative enthalpy (kJ/mol)
OB(O)[C@@H](O)[C@H](O)COC(F)(F)F: 0
CO[C@@](O)(COC(F)(F)F)B(O)O: 29